Deprotonation enthalpies of NCOC(=O)C1(N)C(Cl)NCCC1NC(=O)CO (calculated, isolated molecules, 298.15 K, ±0.03 eV)

{"ion_formed": "NCOC(=O)C1(N)C([N-]C(=O)CO)CCNC1Cl", "atom": "N", "deprotonation_enthalpy_ev": 14.707}
{"ion_formed": "NCOC(=O)C1(N)C(Cl)NCCC1NC(=O)C[O-]", "atom": "O", "deprotonation_enthalpy_ev": 15.117}
{"ion_formed": "[NH-]C1(C(=O)OCN)C(Cl)NCCC1NC(=O)CO", "atom": "N", "deprotonation_enthalpy_ev": 15.762}
{"ion_formed": "NCOC(=O)C1(N)C(Cl)NCCC1NC(=O)[CH-]O", "atom": "C", "deprotonation_enthalpy_ev": 15.966}